## Bond dissociation enthalpy by substituent (calculated, gas phase, 298.15 K, machine-learned potential, ±0.6 kcal/mol)

| substituent | molecule | product | bond dissociation enthalpy (kcal/mol) |
| --- | --- | --- | --- |
| mercapto | CC(=O)Oc1cccc(OCS)c1 | CC(=O)Oc1[c]c(OCS)ccc1 + [H] | 110.7 |
| methoxycarbonyl | COC(=O)COc1cccc(OC(C)=O)c1 | COC(=O)COc1[c]c(OC(C)=O)ccc1 + [H] | 111.4 |
| nitro | CC(=O)Oc1cccc(OC[N+](=O)[O-])c1 | CC(=O)Oc1[c]c(OC[N+](=O)[O-])ccc1 + [H] | 112.3 |
| trifluoromethyl | CC(=O)Oc1cccc(OCC(F)(F)F)c1 | CC(=O)Oc1[c]c(OCC(F)(F)F)ccc1 + [H] | 112.3 |
| formyl | CC(=O)Oc1cccc(OCC=O)c1 | CC(=O)Oc1[c]c(OCC=O)ccc1 + [H] | 112.7 |
| methyl | CCOc1cccc(OC(C)=O)c1 | CCOc1[c]c(OC(C)=O)ccc1 + [H] | 112.7 |
| hydroxymethyl | CC(=O)Oc1cccc(OCCO)c1 | CC(=O)Oc1[c]c(OCCO)ccc1 + [H] | 112.7 |
| ethyl | CCCOc1cccc(OC(C)=O)c1 | CCCOc1[c]c(OC(C)=O)ccc1 + [H] | 112.7 |
| ethynyl | C#CCOc1cccc(OC(C)=O)c1 | C#CCOc1[c]c(OC(C)=O)ccc1 + [H] | 113.0 |
| chloro | CC(=O)Oc1cccc(OCCl)c1 | CC(=O)Oc1[c]c(OCCl)ccc1 + [H] | 113.1 |
| fluoro | CC(=O)Oc1cccc(OCF)c1 | CC(=O)Oc1[c]c(OCF)ccc1 + [H] | 113.7 |
| methoxy | COCOc1cccc(OC(C)=O)c1 | COCOc1[c]c(OC(C)=O)ccc1 + [H] | 113.8 |